**Calculated bond lengths and angles (gas phase, atoms numbered as in the SMILES, hydrogens last)**

**C=CO[C@H](/C=C/c1ccncc1)CCO**

bond,length (Å)
C1=C2,1.331
C2-O3,1.363
O3-C4,1.428
C4-C5,1.499
C5=C6,1.335
C6-C7,1.466
C7:C8,1.397
C8:C9,1.386
C9:N10,1.338
N10:C11,1.334
C11:C12,1.390
C4-C13,1.524
C13-C14,1.522
C14-O15,1.414
C12:C7,1.394
C1-H16,1.078
C1-H17,1.078
C2-H18,1.081
C4-H19,1.096
C5-H20,1.084
C6-H21,1.084
C8-H22,1.081
C9-H23,1.082
C11-H24,1.082
C12-H25,1.082
C13-H26,1.092
C13-H27,1.091
C14-H28,1.088
C14-H29,1.097
O15-H30,0.961

angle,value (degrees)
C1-C2-O3,128.1
C2-O3-C4,117.5
O3-C4-C5,112.8
O3-C4-C13,107.3
C5-C4-C13,110.9
C4-C5-C6,124.7
C5-C6-C7,125.6
C6-C7-C8,123.9
C6-C7-C12,119.5
C8-C7-C12,116.7
C7-C8-C9,119.3
C8-C9-N10,124.2
C9-N10-C11,116.4
N10-C11-C12,123.8

**C=CO[C@H](/C=C\c1ccncc1)CCO**

bond,length (Å)
C1=C2,1.333
C2-O3,1.358
O3-C4,1.431
C4-C5,1.497
C5=C6,1.339
C6-C7,1.470
C7:C8,1.396
C8:C9,1.391
C9:N10,1.334
N10:C11,1.337
C11:C12,1.387
C4-C13,1.522
C13-C14,1.511
C14-O15,1.426
C12:C7,1.398
C1-H16,1.078
C1-H17,1.078
C2-H18,1.081
C4-H19,1.090
C5-H20,1.085
C6-H21,1.084
C8-H22,1.080
C9-H23,1.082
C11-H24,1.082
C12-H25,1.082
C13-H26,1.091
C13-H27,1.091
C14-H28,1.092
C14-H29,1.092
O15-H30,0.958

angle,value (degrees)
C1-C2-O3,128.4
C2-O3-C4,116.7
O3-C4-C5,109.6
O3-C4-C13,105.7
C5-C4-C13,111.7
C4-C5-C6,127.5
C5-C6-C7,127.5
C6-C7-C8,124.5
C6-C7-C12,118.8
C8-C7-C12,116.7
C7-C8-C9,119.1
C8-C9-N10,124.3
C9-N10-C11,116.4
N10-C11-C12,123.8

**C#C[C@H](C)CCCN**

bond,length (Å)
C1#C2,1.206
C2-C3,1.466
C3-C4,1.529
C3-C5,1.531
C5-C6,1.520
C6-C7,1.520
C7-N8,1.464
C1-H9,1.061
C3-H10,1.094
C4-H11,1.089
C4-H12,1.088
C4-H13,1.089
C5-H14,1.090
C5-H15,1.094
C6-H16,1.095
C6-H17,1.092
C7-H18,1.095
C7-H19,1.091
N8-H20,1.012
N8-H21,1.011

angle,value (degrees)
C1-C2-C3,178.5
C2-C3-C4,110.3
C2-C3-C5,111.2
C4-C3-C5,111.1
C3-C5-C6,113.5
C5-C6-C7,112.9
C6-C7-N8,110.7

**C=CC[C@H]1C=CCC[C@@H]1C=O**

bond,length (Å)
C1=C2,1.333
C2-C3,1.497
C3-C4,1.540
C4-C5,1.505
C5=C6,1.334
C6-C7,1.501
C7-C8,1.522
C8-C9,1.533
C9-C10,1.504
C10=O11,1.208
C9-C4,1.524
C1-H12,1.083
C1-H13,1.081
C2-H14,1.085
C3-H15,1.094
C3-H16,1.090
C4-H17,1.095
C5-H18,1.085
C6-H19,1.083
C7-H20,1.094
C7-H21,1.091
C8-H22,1.092
C8-H23,1.093
C9-H24,1.097
C10-H25,1.107

angle,value (degrees)
C1-C2-C3,124.2
C2-C3-C4,113.4
C3-C4-C5,110.7
C3-C4-C9,112.2
C5-C4-C9,110.7
C4-C5-C6,124.7
C5-C6-C7,123.1
C6-C7-C8,111.1
C7-C8-C9,110.4
C8-C9-C10,108.5
C8-C9-C4,111.4
C10-C9-C4,113.2
C9-C10-O11,125.4

**O=C(O[C@H]1CCc2c1oc1nnncc21)c1nc[nH]c1Cl**

bond,length (Å)
O1=C2,1.207
C2-O3,1.344
O3-C4,1.439
C4-C5,1.546
C5-C6,1.556
C6-C7,1.496
C7:C8,1.347
C8:O9,1.362
O9:C10,1.361
C10:N11,1.310
N11:N12,1.333
N12:N13,1.325
N13:C14,1.338
C14:C15,1.383
C2-C16,1.466
C16:N17,1.379
N17:C18,1.305
C18:N19,1.366
N19:C20,1.364
C20-Cl21,1.692
C8-C4,1.481
C15:C10,1.403
C20:C16,1.374
C15:C7,1.434
C4-H22,1.087
C5-H23,1.087
C5-H24,1.089
C6-H25,1.090
C6-H26,1.088
C14-H27,1.081
C18-H28,1.076
N19-H29,1.005

angle,value (degrees)
O1-C2-O3,124.0
O1-C2-C16,124.1
O3-C2-C16,111.9
C2-O3-C4,114.1
O3-C4-C5,112.3
O3-C4-C8,107.2
C5-C4-C8,100.3
C4-C5-C6,108.1
C5-C6-C7,101.5
C6-C7-C8,111.1
C6-C7-C15,144.2
C8-C7-C15,104.7
C7-C8-O9,115.0
C7-C8-C4,115.0

**C#CN[C@H](NC(C)=O)C(=O)O**

bond,length (Å)
C1#C2,1.205
C2-N3,1.350
N3-C4,1.434
C4-N5,1.460
N5-C6,1.346
C6-C7,1.500
C6=O8,1.233
C4-C9,1.539
C9=O10,1.202
C9-O11,1.321
C1-H12,1.060
N3-H13,1.012
C4-H14,1.094
N5-H15,1.006
C7-H16,1.087
C7-H17,1.088
C7-H18,1.087
O11-H19,0.988

angle,value (degrees)
C1-C2-N3,176.7
C2-N3-C4,117.9
N3-C4-N5,108.5
N3-C4-C9,108.2
N5-C4-C9,112.2
C4-N5-C6,122.4
N5-C6-C7,117.3
N5-C6-O8,120.9
C7-C6-O8,121.7
C4-C9-O10,121.5
C4-C9-O11,115.0
O10-C9-O11,123.5